# Calculated deprotonation enthalpies of CC(=O)Nc1cccc(C(C)(C)C)n1 (gas phase, 298.15 K, ±2 kJ/mol)

ion formed: atom; deprotonation enthalpy (kJ/mol)
CC(=O)[N-]c1cccc(C(C)(C)C)n1: N; 1467
[CH2-]C(=O)Nc1cccc(C(C)(C)C)n1: C; 1526